# Computed reaction thermochemistry (gas phase, 298.15 K, from a machine-learned potential, ±3 kJ/mol)

| reaction | type | ΔH (kJ/mol) | Gibbs energy of reaction (kJ/mol) |
| --- | --- | --- | --- |
| CCN(C)C(=O)CCN + C (methane) ⇌ CC (ethane) + CN(C)C(=O)CCN | exchange of groups with methane | 19 | 14 |
| CC1CCC(C(CO)B(O)O)c2c(Cl)n[nH]c21 + C (methane) ⇌ CC1CCC(C)c2c(Cl)n[nH]c21 + OCCB(O)O | exchange of groups with methane | 10 | -3 |